Electron affinities of radicals (computed, isolated molecules, 298.15 K, ±2 kJ/mol):

radical: anion; electron affinity (kJ/mol)
[CH2]S(=O)(=O)C(O)(C#N)COC: [CH2-]S(=O)(=O)C(O)(C#N)COC; 294